Computed positions (nm), relaxed molecules. Atoms in the order of the SMILES, hydrogens last

18
C6H8N4
C -0.1330 -0.0412 -0.1793
N -0.0067 -0.0541 -0.1088
C 0.0344 -0.1911 -0.0838
C 0.0116 0.0305 -0.0014
C 0.0892 0.0179 0.1124
C 0.0707 0.1405 0.1799
C 0.1297 0.1792 0.3041
N 0.1800 0.2059 0.4048
N -0.0118 0.2229 0.1162
N -0.0467 0.1529 0.0062
H -0.1333 -0.1108 -0.2627
H -0.2194 -0.0623 -0.1153
H -0.1433 0.0588 -0.2210
H -0.0275 -0.2400 -0.0077
H 0.0274 -0.2470 -0.1767
H 0.1380 -0.1927 -0.0509
H 0.1497 -0.0651 0.1432
H -0.1091 0.1955 -0.0594

Bonds of each atom but hydrogen, with their lengths:
C1: N2 0.1452, H11 0.1086, H12 0.1096, H13 0.1088
N2: C1 0.1452, C3 0.1452, C4 0.1379
C3: N2 0.1452, H14 0.1096, H15 0.1086, H16 0.1087
C4: N2 0.1379, C5 0.1383, N10 0.1358
C5: C4 0.1383, C6 0.1412, H17 0.1072
C6: C5 0.1412, C7 0.1428, N9 0.1329
C7: C6 0.1428, N8 0.1157
N8: C7 0.1157
N9: C6 0.1329, N10 0.1350
N10: C4 0.1358, N9 0.1350, H18 0.1001

Triple bond: C7#N8
Aromatic bonds: C4:C5, C4:N10, C5:C6, C6:N9, N9:N10

SMILES: CN(C)c1cc(C#N)n[nH]1

---

22
C11H9BrO
C 0.0068 0.2683 0.2409
C 0.0036 0.1695 0.1505
C -0.1114 0.1481 0.0653
C -0.1204 0.0496 -0.0264
C -0.2395 0.0306 -0.1118
O -0.2527 -0.0540 -0.1939
Br -0.3882 0.1580 -0.0853
C -0.0112 -0.0488 -0.0497
C -0.0078 -0.1681 0.0223
C 0.0951 -0.2593 0.0016
C 0.1949 -0.2320 -0.0913
C 0.1916 -0.1132 -0.1635
C 0.0888 -0.0220 -0.1429
H -0.0769 0.3357 0.2531
H 0.0929 0.2837 0.3043
H 0.0880 0.1026 0.1395
H -0.1948 0.2161 0.0771
H -0.0856 -0.1892 0.0943
H 0.0972 -0.3515 0.0580
H 0.2748 -0.3030 -0.1073
H 0.2689 -0.0915 -0.2359
H 0.0858 0.0704 -0.1991

Bonds of each atom but hydrogen, with their lengths:
C1: C2 0.1340, H14 0.1082, H15 0.1080
C2: C1 0.1340, C3 0.1447, H16 0.1083
C3: C2 0.1447, C4 0.1349, H17 0.1083
C4: C3 0.1349, C5 0.1478, C8 0.1488
C5: C4 0.1478, O6 0.1186, Br7 0.1976
O6: C5 0.1186
Br7: C5 0.1976
C8: C4 0.1488, C9 0.1394, C13 0.1393
C9: C8 0.1394, C10 0.1390, H18 0.1081
C10: C9 0.1390, C11 0.1391, H19 0.1081
C11: C10 0.1391, C12 0.1391, H20 0.1081
C12: C11 0.1391, C13 0.1390, H21 0.1081
C13: C8 0.1393, C12 0.1390, H22 0.1082

Double bonds: C1=C2, C3=C4, C5=O6
Aromatic bonds: C8:C9, C8:C13, C9:C10, C10:C11, C11:C12, C12:C13

SMILES: C=C/C=C(/C(=O)Br)c1ccccc1

---

25
C10H12BrClO
C 0.1967 0.1897 0.1737
O 0.0659 0.1960 0.1218
C 0.0654 0.1834 -0.0187
C -0.0784 0.1830 -0.0663
C -0.1581 0.0717 0.0004
Br -0.3431 0.0797 -0.0655
C -0.1006 -0.0649 -0.0215
C -0.0491 -0.1356 0.0868
C 0.0115 -0.2595 0.0690
C 0.0203 -0.3124 -0.0588
Cl 0.0957 -0.4665 -0.0825
C -0.0309 -0.2439 -0.1685
C -0.0909 -0.1204 -0.1492
H 0.1897 0.2018 0.2814
H 0.2433 0.0933 0.1510
H 0.2593 0.2695 0.1325
H 0.1199 0.2668 -0.0645
H 0.1157 0.0903 -0.0478
H -0.1251 0.2787 -0.0434
H -0.0800 0.1699 -0.1746
H -0.1671 0.0913 0.1067
H -0.0556 -0.0929 0.1860
H 0.0515 -0.3144 0.1530
H -0.0237 -0.2874 -0.2671
H -0.1324 -0.0675 -0.2339

Bonds of each atom but hydrogen, with their lengths:
C1: O2 0.1409, H14 0.1086, H15 0.1095, H16 0.1095
O2: C1 0.1409, C3 0.1411
C3: O2 0.1411, C4 0.1515, H17 0.1097, H18 0.1097
C4: C3 0.1515, C5 0.1523, H19 0.1089, H20 0.1091
C5: C4 0.1523, Br6 0.1965, C7 0.1498, H21 0.1085
Br6: C5 0.1965
C7: C5 0.1498, C8 0.1392, C13 0.1396
C8: C7 0.1392, C9 0.1391, H22 0.1082
C9: C8 0.1391, C10 0.1386, H23 0.1080
C10: C9 0.1386, Cl11 0.1732, C12 0.1391
Cl11: C10 0.1732
C12: C10 0.1391, C13 0.1387, H24 0.1080
C13: C7 0.1396, C12 0.1387, H25 0.1081

Aromatic bonds: C7:C8, C7:C13, C8:C9, C9:C10, C10:C12, C12:C13

SMILES: COCC[C@@H](Br)c1ccc(Cl)cc1

---

26
C12H12O2
C 0.0958 -0.1611 0.3268
C 0.0598 -0.0339 0.3558
O 0.0611 0.0431 0.2436
C 0.0993 -0.0376 0.1402
C 0.1049 0.0245 0.0067
C 0.1778 0.1597 -0.0134
C 0.0680 0.1987 -0.1146
C -0.0239 0.0928 -0.0491
C -0.1159 0.0126 -0.1317
C -0.2474 -0.0194 -0.1206
C -0.2785 -0.1044 -0.2316
C -0.1634 -0.1175 -0.3017
O -0.0630 -0.0471 -0.2426
C 0.1215 -0.1635 0.1859
H 0.1033 -0.2427 0.3964
H 0.0319 0.0160 0.4468
H 0.1405 -0.0491 -0.0654
H 0.2807 0.1561 -0.0478
H 0.1713 0.2198 0.0772
H 0.0947 0.1686 -0.2157
H 0.0327 0.3015 -0.1153
H -0.0796 0.1366 0.0335
H -0.3135 0.0134 -0.0423
H -0.3731 -0.1494 -0.2558
H -0.1372 -0.1704 -0.3914
H 0.1523 -0.2475 0.1261

Bonds of each atom but hydrogen, with their lengths:
C1: C2 0.1353, C14 0.1432, H15 0.1075
C2: C1 0.1353, O3 0.1361, H16 0.1075
O3: C2 0.1361, C4 0.1366
C4: O3 0.1366, C5 0.1473, C14 0.1358
C5: C4 0.1473, C6 0.1549, C8 0.1561, H17 0.1090
C6: C5 0.1549, C7 0.1543, H18 0.1086, H19 0.1089
C7: C6 0.1543, C8 0.1548, H20 0.1088, H21 0.1087
C8: C5 0.1561, C7 0.1548, C9 0.1474, H22 0.1088
C9: C8 0.1474, C10 0.1358, O13 0.1366
C10: C9 0.1358, C11 0.1432, H23 0.1076
C11: C10 0.1432, C12 0.1354, H24 0.1075
C12: C11 0.1354, O13 0.1361, H25 0.1074
O13: C9 0.1366, C12 0.1361
C14: C1 0.1432, C4 0.1358, H26 0.1076

Aromatic bonds: C1:C2, C1:C14, C2:O3, O3:C4, C4:C14, C9:C10, C9:O13, C10:C11, C11:C12, C12:O13

SMILES: c1coc([C@@H]2CC[C@H]2c2ccco2)c1

---

34
C13H16F3NO
C -0.3537 0.1776 -0.2973
C -0.2076 0.1546 -0.3336
C -0.1142 0.1789 -0.2160
C -0.1290 0.0726 -0.1083
O -0.1845 -0.0341 -0.1314
N -0.0773 0.1006 0.0147
C 0.0029 0.2167 0.0468
C -0.0959 0.0044 0.1221
C 0.0272 -0.0795 0.1458
C 0.0954 -0.0743 0.2669
C 0.2096 -0.1510 0.2873
C 0.2559 -0.2333 0.1855
C 0.3821 -0.3115 0.2055
F 0.3857 -0.4216 0.1297
F 0.4907 -0.2392 0.1738
F 0.3975 -0.3501 0.3327
C 0.1885 -0.2394 0.0637
C 0.0745 -0.1629 0.0442
H -0.3692 0.2797 -0.2620
H -0.3848 0.1089 -0.2189
H -0.4184 0.1619 -0.3834
H -0.1940 0.0527 -0.3693
H -0.1787 0.2219 -0.4145
H -0.0101 0.1782 -0.2492
H -0.1328 0.2777 -0.1736
H -0.0537 0.2892 0.1058
H 0.0391 0.2653 -0.0432
H 0.0897 0.1852 0.1047
H -0.1798 -0.0588 0.0944
H -0.1213 0.0591 0.2130
H 0.0591 -0.0103 0.3462
H 0.2622 -0.1470 0.3816
H 0.2245 -0.3046 -0.0144
H 0.0206 -0.1679 -0.0494

Bonds of each atom but hydrogen, with their lengths:
C1: C2 0.1523, H19 0.1091, H20 0.1088, H21 0.1088
C2: C1 0.1523, C3 0.1521, H22 0.1088, H23 0.1091
C3: C2 0.1521, C4 0.1520, H24 0.1093, H25 0.1091
C4: C3 0.1520, O5 0.1225, N6 0.1363
O5: C4 0.1225
N6: C4 0.1363, C7 0.1447, C8 0.1454
C7: N6 0.1447, H26 0.1093, H27 0.1085, H28 0.1090
C8: N6 0.1454, C9 0.1508, H29 0.1086, H30 0.1091
C9: C8 0.1508, C10 0.1391, C18 0.1397
C10: C9 0.1391, C11 0.1391, H31 0.1082
C11: C10 0.1391, C12 0.1389, H32 0.1081
C12: C11 0.1389, C13 0.1498, C17 0.1393
C13: C12 0.1498, F14 0.1337, F15 0.1343, F16 0.1338
F14: C13 0.1337
F15: C13 0.1343
F16: C13 0.1338
C17: C12 0.1393, C18 0.1387, H33 0.1079
C18: C9 0.1397, C17 0.1387, H34 0.1081

Double bond: C4=O5
Aromatic bonds: C9:C10, C9:C18, C10:C11, C11:C12, C12:C17, C17:C18

SMILES: CCCC(=O)N(C)Cc1ccc(C(F)(F)F)cc1

---

32
C9H19O2PSi
C 0.2176 -0.1317 -0.1738
P 0.1741 -0.3080 -0.1454
C 0.0464 -0.3290 -0.2752
C 0.0671 -0.2971 0.0072
C -0.0382 -0.1911 0.0015
O -0.1468 -0.2145 -0.0540
C -0.0088 -0.0606 0.0573
C -0.0982 0.0422 0.0507
O -0.2180 0.0273 -0.0073
Si -0.0677 0.2162 0.1185
C 0.1025 0.2210 0.1945
C -0.0808 0.3341 -0.0251
C -0.1997 0.2512 0.2450
H 0.2750 -0.1264 -0.2663
H 0.1307 -0.0665 -0.1824
H 0.2814 -0.0957 -0.0931
H -0.0324 -0.2541 -0.2697
H 0.0957 -0.3231 -0.3723
H 0.0015 -0.4277 -0.2660
H 0.1340 -0.2817 0.0919
H 0.0194 -0.3947 0.0170
H 0.0867 -0.0443 0.1052
H -0.2223 -0.0666 -0.0387
H 0.1798 0.1989 0.1207
H 0.1118 0.1495 0.2762
H 0.1228 0.3203 0.2350
H -0.0673 0.4372 0.0081
H -0.1787 0.3263 -0.0722
H -0.0052 0.3129 -0.1007
H -0.2987 0.2382 0.2013
H -0.1920 0.3535 0.2819
H -0.1915 0.1838 0.3304

Bonds of each atom but hydrogen, with their lengths:
C1: P2 0.1838, H14 0.1090, H15 0.1090, H16 0.1090
P2: C1 0.1838, C3 0.1833, C4 0.1867
C3: P2 0.1833, H17 0.1089, H18 0.1091, H19 0.1088
C4: P2 0.1867, C5 0.1495, H20 0.1090, H21 0.1091
C5: C4 0.1495, O6 0.1242, C7 0.1449
O6: C5 0.1242
C7: C5 0.1449, C8 0.1364, H22 0.1081
C8: C7 0.1364, O9 0.1339, Si10 0.1892
O9: C8 0.1339, H23 0.0991
Si10: C8 0.1892, C11 0.1865, C12 0.1863, C13 0.1861
C11: Si10 0.1865, H24 0.1091, H25 0.1090, H26 0.1091
C12: Si10 0.1863, H27 0.1092, H28 0.1089, H29 0.1090
C13: Si10 0.1861, H30 0.1090, H31 0.1090, H32 0.1091

Double bonds: C5=O6, C7=C8

SMILES: CP(C)CC(=O)/C=C(\O)[Si](C)(C)C